# Electron affinities of radicals (calculated, isolated molecules, 298.15 K, machine-learned potential, ±0.5 kcal/mol)

radical                            anion                               electron affinity (kcal/mol)
CCc1cccc(S(=O)(=O)[N]CC(C)=O)c1    CCc1cccc(S(=O)(=O)[N-]CC(C)=O)c1    80.1
CCc1cccc(S(=O)(=O)N[CH]C(C)=O)c1   CCc1cccc(S(=O)(=O)N[CH-]C(C)=O)c1   54.5
[CH2]C(=O)CNS(=O)(=O)c1cccc(CC)c1  [CH2-]C(=O)CNS(=O)(=O)c1cccc(CC)c1  64.3
CCC[N]C(=O)NCC(C)=O                CCC[N-]C(=O)NCC(C)=O                62.1
CCCNC(=O)[N]CC(C)=O                CCCNC(=O)[N-]CC(C)=O                65.1
CCCNC(=O)N[CH]C(C)=O               CCCNC(=O)N[CH-]C(C)=O               44.7
[CH2]C(=O)CNC(=O)NCCC              [CH2-]C(=O)CNC(=O)NCCC              53.1
[CH2]C(=O)OC(C)(C)C                [CH2-]C(=O)OC(C)(C)C                39.6
COC(=O)[CH]N=CCC(C)C               COC(=O)[CH-]N=CCC(C)C               40.5
COC(=O)[C](N)Cc1ccccc1             COC(=O)[C-](N)Cc1ccccc1             25.3
COC(=O)C([NH])Cc1ccccc1            COC(=O)C([NH-])Cc1ccccc1            31.0
CC([NH])(O)C1CCC1                  CC([NH-])(O)C1CCC1                  34.1
CC(N)([O])C1CCC1                   CC(N)([O-])C1CCC1                   50.5
CC(C)CN=C[CH]S(C)(=O)=O            CC(C)CN=C[CH-]S(C)(=O)=O            62.4
[CH2]S(=O)(=O)CC=NCC(C)C           [CH2-]S(=O)(=O)CC=NCC(C)C           56.0